Computed isomers (gas phase, 298.15 K)

C7H14ClNO (±0.8 kJ/mol):

isomer: relative enthalpy (kJ/mol)
CCO[C@@H]1CCNC[C@H]1Cl: 0
CCO[C@@H]1CCNC[C@@H]1Cl: 0

C9H10O2S (±0.9 kJ/mol):

O/C(=C/[C@@H]1CO1)Cc1cccs1: 22
O/C(=C\[C@@H]1CO1)Cc1cccs1: 0

C8H11NO3 (±0.9 kJ/mol):

CC(=O)O[C@@H]1CCC[C@H](C#N)O1: 3
CC(=O)O[C@@H]1CCC[C@@H](C#N)O1: 0

C6H8BrNO4 (±0.9 kJ/mol):

O=C(O)[C@@]1(Br)CC[C@H]([N+](=O)[O-])C1: 2
O=C(O)[C@@]1(Br)CC[C@@H]([N+](=O)[O-])C1: 0

C13H25F3N4O (±1.3 kJ/mol):

NN[C@@H]1CC[C@@H](NC[C@@H]2CCC[C@H](OC(F)(F)F)C2)NC1: 12
NN[C@@H]1CC[C@@H](NC[C@H]2CCC[C@H](OC(F)(F)F)C2)NC1: 7
NN[C@@H]1CC[C@@H](NC[C@@H]2CCC[C@@H](OC(F)(F)F)C2)NC1: 0

C7H10O2S (±1.9 kJ/mol):

C=C[C@@H](C=O)OC/C=C\S: 161
C=C[C@@H](C=O)S/C=C/OC: 154
C=C[C@@H](C=O)S/C=C\CO: 130
C=CS[C@@H](C=C)C(=O)OC: 73
C=CS[C@@H](C=C)OC(C)=O: 54
C=CCS/C=C\OC(C)=O: 49
C=CCS/C=C\CC(=O)O: 15
C=C[C@@H]1C(=O)OC[C@H]1SC: 0